# Enthalpies of isomers (computed, gas phase, 298.15 K)

## C11H16N2O (±3 kJ/mol)

isomer	enthalpy above the lowest of these (kJ/mol)
CN(C)/C=C/[C@@H](O)c1ccc(N)cc1	27
CN(C)[C@@H](O)/C=C/c1ccc(N)cc1	17
N[C@@](O)(CC1CCC1)c1ccncc1	14
CN(C)C/C(O)=C/c1ccc(N)cc1	0

## C18H15N5O (±4 kJ/mol)

isomer	enthalpy above the lowest of these (kJ/mol)
N#Cc1cccc(NC[C@@]23CC[C@@H](C#Cc4nccnn4)[C@@H]2O3)c1	466
N#Cn1cc2ncc3c(c2c1C(=O)c1ccncc1)NCCCC3	192
N#C[C@@H]1CN(COc2ccnc3ccccc23)Cc2cncnc21	140
CC(C)c1nccc(C(=O)Nc2nccc3c(C#N)cccc23)n1	0

## C8H11NO3 (±0.9 kJ/mol)

isomer	enthalpy above the lowest of these (kJ/mol)
C=CCCOC(=O)/C=C\C(N)=O	7
C=CCCOC(=O)/C=C/C(N)=O	0